**Tautomeric equilibria (calculated, isolated molecules, 298.15 K, ±0.5 kcal/mol)**

tautomer A,tautomer B,ΔH (A to B) (kcal/mol),ΔG (A to B) (kcal/mol)
C=Cc1cc(C(C)(C)C)[nH]n1,C=Cc1cc(C(C)(C)C)n[nH]1,0.4,0.2
CC=C1C=C(C(C)(C)C)N=N1,C=Cc1cc(C(C)(C)C)n[nH]1,-18.0,-17.9
CC=C1C=C(C(F)(F)F)N=N1,C=Cc1cc(C(F)(F)F)[nH]n1,-19.8,-19.5
C=Cc1cc(C(F)(F)F)n[nH]1,C=Cc1cc(C(F)(F)F)[nH]n1,0.8,0.9